## Calculated bond dissociation enthalpy by substituent (isolated molecules, 298.15 K, machine-learned potential, ±2 kJ/mol)

{"substituent": "chloro", "molecule": "O=C(CP(=O)(O)O)NCCl", "product": "O=[C]CP(=O)(O)O + [NH]CCl", "bond_dissociation_enthalpy_kj_per_mol": 419}
{"substituent": "trifluoromethyl", "molecule": "O=C(CP(=O)(O)O)NCC(F)(F)F", "product": "O=[C]CP(=O)(O)O + [NH]CC(F)(F)F", "bond_dissociation_enthalpy_kj_per_mol": 425}
{"substituent": "methylthio", "molecule": "CSCNC(=O)CP(=O)(O)O", "product": "CSC[NH] + O=[C]CP(=O)(O)O", "bond_dissociation_enthalpy_kj_per_mol": 426}
{"substituent": "H", "molecule": "CNC(=O)CP(=O)(O)O", "product": "C[NH] + O=[C]CP(=O)(O)O", "bond_dissociation_enthalpy_kj_per_mol": 428}
{"substituent": "methyl", "molecule": "CCNC(=O)CP(=O)(O)O", "product": "CC[NH] + O=[C]CP(=O)(O)O", "bond_dissociation_enthalpy_kj_per_mol": 429}
{"substituent": "ethyl", "molecule": "CCCNC(=O)CP(=O)(O)O", "product": "CCC[NH] + O=[C]CP(=O)(O)O", "bond_dissociation_enthalpy_kj_per_mol": 430}
{"substituent": "tert-butyl", "molecule": "CC(C)(C)CNC(=O)CP(=O)(O)O", "product": "CC(C)(C)C[NH] + O=[C]CP(=O)(O)O", "bond_dissociation_enthalpy_kj_per_mol": 431}
{"substituent": "dimethylamino", "molecule": "CN(C)CNC(=O)CP(=O)(O)O", "product": "CN(C)C[NH] + O=[C]CP(=O)(O)O", "bond_dissociation_enthalpy_kj_per_mol": 431}

{"substituent": "benzyl", "molecule": "N#Cc1ccc(Cc2ccccc2)s1", "product": "N#Cc1[c]cc(Cc2ccccc2)s1 + [H]", "bond_dissociation_enthalpy_kj_per_mol": 489}
{"substituent": "isopropyl", "molecule": "CC(C)c1ccc(C#N)s1", "product": "CC(C)c1c[c]c(C#N)s1 + [H]", "bond_dissociation_enthalpy_kj_per_mol": 489}
{"substituent": "4-fluorophenyl", "molecule": "N#Cc1ccc(-c2ccc(F)cc2)s1", "product": "N#Cc1[c]cc(-c2ccc(F)cc2)s1 + [H]", "bond_dissociation_enthalpy_kj_per_mol": 490}
{"substituent": "acetyl", "molecule": "CC(=O)c1ccc(C#N)s1", "product": "CC(=O)c1c[c]c(C#N)s1 + [H]", "bond_dissociation_enthalpy_kj_per_mol": 490}
{"substituent": "propynyl", "molecule": "CC#Cc1ccc(C#N)s1", "product": "CC#Cc1c[c]c(C#N)s1 + [H]", "bond_dissociation_enthalpy_kj_per_mol": 490}
{"substituent": "methylsulfonyl", "molecule": "CS(=O)(=O)c1ccc(C#N)s1", "product": "CS(=O)(=O)c1c[c]c(C#N)s1 + [H]", "bond_dissociation_enthalpy_kj_per_mol": 492}
{"substituent": "carboxy", "molecule": "N#Cc1ccc(C(=O)O)s1", "product": "N#Cc1[c]cc(C(=O)O)s1 + [H]", "bond_dissociation_enthalpy_kj_per_mol": 492}
{"substituent": "nitro", "molecule": "N#Cc1ccc([N+](=O)[O-])s1", "product": "N#Cc1[c]cc([N+](=O)[O-])s1 + [H]", "bond_dissociation_enthalpy_kj_per_mol": 493}

{"substituent": "2-furyl", "molecule": "CS(=O)(=O)NC(=O)Nc1ccco1", "product": "CS(=O)(=O)N[C]=O + [NH]c1ccco1", "bond_dissociation_enthalpy_kj_per_mol": 312}
{"substituent": "methoxy", "molecule": "CONC(=O)NS(C)(=O)=O", "product": "CO[NH] + CS(=O)(=O)N[C]=O", "bond_dissociation_enthalpy_kj_per_mol": 323}
{"substituent": "cyclopropyl", "molecule": "CS(=O)(=O)NC(=O)NC1CC1", "product": "CS(=O)(=O)N[C]=O + [NH]C1CC1", "bond_dissociation_enthalpy_kj_per_mol": 395}
{"substituent": "propargyl", "molecule": "C#CCNC(=O)NS(C)(=O)=O", "product": "C#CC[NH] + CS(=O)(=O)N[C]=O", "bond_dissociation_enthalpy_kj_per_mol": 417}
{"substituent": "H", "molecule": "CS(=O)(=O)NC(N)=O", "product": "CS(=O)(=O)N[C]=O + [NH2]", "bond_dissociation_enthalpy_kj_per_mol": 429}
{"substituent": "carboxy", "molecule": "CS(=O)(=O)NC(=O)NC(=O)O", "product": "CS(=O)(=O)N[C]=O + [NH]C(=O)O", "bond_dissociation_enthalpy_kj_per_mol": 439}